# Reaction energies (calculated, gas phase, 298.15 K, from a machine-learned potential, ±3 kJ/mol)

{"reaction": "CC(C)CC(C)(C)CN + methane (C) -> propane (CCC) + CCC(C)(C)CN", "heat_of_reaction_kj_per_mol": 8.5}
{"reaction": "CC(C)CC(C)(C)CN + chlorine (ClCl) -> CC(C)CC(C)(CN)CCl + hydrogen chloride (Cl)", "heat_of_reaction_kj_per_mol": -123.4}
{"reaction": "CC(C)CC(C)(C)CN + chlorine (ClCl) -> CC(C)(Cl)CC(C)(C)CN + hydrogen chloride (Cl)", "heat_of_reaction_kj_per_mol": -133.7}
{"reaction": "CC(C)CC(C)(C)CO + chlorine (ClCl) -> CC(C)CC(C)(C)C(O)Cl + hydrogen chloride (Cl)", "heat_of_reaction_kj_per_mol": -142.1}
{"reaction": "CC(C)CC(C)(C)CO + chlorine (ClCl) -> CC(C)(Cl)CC(C)(C)CO + hydrogen chloride (Cl)", "heat_of_reaction_kj_per_mol": -139.3}
{"reaction": "CC(C)CC(C)(C)CO + methane (C) -> CC(C)CC(C)C + ethanol (CCO)", "heat_of_reaction_kj_per_mol": 10.6}
{"reaction": "CC(C)CC(C)(C)CO -> CC(C)CC(C)(C)C=O + hydrogen ([H][H])", "heat_of_reaction_kj_per_mol": 61.7}
{"reaction": "CC(C)CC(C)(C)Cl + methane (C) -> CC(C)(C)Cl + isobutane (CC(C)C)", "heat_of_reaction_kj_per_mol": 0.2}
{"reaction": "CC(C)CC(C)(C)Cl -> C=C(C)CC(C)C + hydrogen chloride (Cl)", "heat_of_reaction_kj_per_mol": 64.8}
{"reaction": "CC(C)CC(C)(C)Cl + chlorine (ClCl) -> CC(C)C(Cl)C(C)(C)Cl + hydrogen chloride (Cl)", "heat_of_reaction_kj_per_mol": -121.6}
{"reaction": "CC(C)CC(C)(C)Cl + methane (C) -> propane (CCC) + CCC(C)(C)Cl", "heat_of_reaction_kj_per_mol": 9.8}